## Electron affinities of radicals, computed (isolated molecules, 298.15 K, from a machine-learned potential, ±0.5 kcal/mol)

radical: anion; electron affinity (kcal/mol)
O=C1C[C](C(=O)O)CN1: O=C1C[C-](C(=O)O)CN1; 46.3
O=C1[CH]C(C(=O)O)CN1: O=C1[CH-]C(C(=O)O)CN1; 53.2
O=C1CC(C(=O)O)C[N]1: O=C1CC(C(=O)O)C[N-]1; 75.1
[O]C(=O)C1CNC(=O)C1: O=C1CC(C(=O)[O-])CN1; 88.6